# Calculated electron affinities of radicals (gas phase, 298.15 K, from a machine-learned potential, ±0.5 kcal/mol)

radical: anion; electron affinity (kcal/mol)
[NH]C(CF)CCl: [NH-]C(CF)CCl; 35.7
CC(=O)[CH]CN=Cc1cccs1: CC(=O)[CH-]CN=Cc1cccs1; 48.4
[CH2]C(=O)CCN=Cc1cccs1: [CH2-]C(=O)CCN=Cc1cccs1; 48.6
CC(C)(C[O])CCc1ccccc1: CC(C)(C[O-])CCc1ccccc1; 50.8
CC(C)(C)c1cccc2c1[N]C(Cl)=C2: CC(C)(C)c1cccc2cc(Cl)[n-]c12; 65.0
[CH2]S(=O)(=O)CC(N=O)S(C)(=O)=O: [CH2-]S(=O)(=O)CC(N=O)S(C)(=O)=O; 65.7
CS(=O)(=O)[CH]C(N=O)S(C)(=O)=O: CS(=O)(=O)[CH-]C(N=O)S(C)(=O)=O; 69.6
[CH2]S(=O)(=O)C(CS(C)(=O)=O)N=O: [CH2-]S(=O)(=O)C(CS(C)(=O)=O)N=O; 75.6
CS(=O)(=O)C[C](N=O)S(C)(=O)=O: CS(=O)(=O)C[C-](N=O)S(C)(=O)=O; 75.7